# Computed reaction thermochemistry (gas phase, 298.15 K, ±2 kJ/mol)

reaction,heat of reaction (kJ/mol)
CSN1CC1C1CC1 + [H][H] ⇌ CSN1CC1C(C)C,-158.7
CSN1CC1C1CC1 + ClCl ⇌ CSN1CC1C1CC1Cl + Cl,-119.4
CSN1CC1C1CC1 + ClCl ⇌ ClCSN1CC1C1CC1 + Cl,-116.3
CSN1CC1C1CC1 + [H][H] ⇌ CCCC1CN1SC,-151.1